Distorted molecules, calculated positions (Å) and forces (eV/Å, ±0.009). Atoms in the order of the SMILES, hydrogens last

**C#CCCC(=O)OC(=O)CCC#C**

Energy above the relaxed shape: 4.84 eV

{"atoms": ["C", "C", "C", "C", "C", "O", "O", "C", "O", "C", "C", "C", "C", "H", "H", "H", "H", "H", "H", "H", "H", "H", "H"],
 "positions": [[-5.57, -1.49, -0.62], [-4.51, -1.74, -0.44], [-3.13, -2.21, -0.32], [-2.3, -0.81, -0.24], [-0.69, -0.94, -0.14], [-0.45, -2.29, -0.06], [0.0, 0.11, 0.04], [1.25, 0.03, -0.29], [1.62, -0.53, -1.28], [2.06, 1.19, 0.36], [3.41, 1.23, -0.04], [4.06, 2.37, 0.68], [4.64, 3.16, 1.39], [-6.66, -1.19, -0.78], [-2.93, -2.63, 0.54], [-2.79, -2.74, -1.07], [-2.32, -0.24, -1.27], [-2.6, -0.25, 0.54], [1.5, 2.17, 0.4], [1.89, 0.84, 1.49], [3.51, 1.53, -1.07], [4.01, 0.26, 0.02], [5.33, 3.87, 1.86]],
 "forces": [[-16.35, 4.27, -2.52], [13.82, -4.45, 1.95], [-1.0, 7.69, -0.42], [3.54, -1.28, -5.4], [-6.21, -11.32, 0.84], [1.13, 7.52, -0.41], [-1.83, 0.87, 1.64], [4.72, 3.54, -3.16], [0.23, -0.85, 0.73], [-5.12, -2.68, 4.08], [4.46, 1.03, -0.73], [0.53, -1.0, 0.41], [0.77, 0.55, -0.05], [2.42, -0.7, 0.34], [0.72, -2.63, 4.52], [1.29, -2.45, -3.53], [-0.88, -0.79, 2.09], [-1.44, 2.29, 2.51], [0.47, -1.0, -0.69], [0.94, 0.95, -1.67], [-0.3, -0.23, -0.55], [-0.97, 1.31, 0.38], [-0.94, -0.65, -0.36]]}

**CS(=O)(=O)[C@@H]1C=CCC[C@H]1C=O**

Energy above the relaxed shape: 7.34 eV

{"atoms": ["C", "S", "O", "O", "C", "C", "C", "C", "C", "C", "C", "O", "H", "H", "H", "H", "H", "H", "H", "H", "H", "H", "H", "H"],
 "positions": [[-1.86, -2.38, -0.7], [-1.36, -1.49, 0.52], [-2.2, -1.11, 1.47], [0.05, -2.17, 1.07], [-0.7, -0.11, -0.26], [0.22, -0.37, -1.26], [1.51, 0.17, -1.35], [2.18, 0.92, 0.07], [1.08, 0.7, 1.18], [-0.25, 0.77, 0.92], [-0.36, 2.5, 0.48], [-0.95, 2.78, -0.43], [-2.29, -3.39, -0.33], [-2.69, -1.94, -1.38], [-0.9, -2.93, -1.41], [-1.55, 0.42, -0.65], [0.02, -0.8, -2.35], [2.34, 0.11, -2.16], [2.07, 1.89, -0.34], [3.2, 0.78, 0.34], [1.46, 1.59, 1.92], [1.27, -0.17, 1.68], [-0.76, 0.88, 1.82], [0.1, 3.2, 1.13]],
 "forces": [[-1.82, -7.25, -6.51], [15.44, -3.08, -0.27], [-7.66, 2.29, 6.58], [-5.79, 1.86, -2.14], [-2.98, 2.18, 3.11], [6.31, 0.32, -6.84], [1.6, -0.27, 3.16], [-4.94, -1.95, -2.87], [8.74, 3.17, 2.25], [-2.17, 4.97, -3.92], [1.98, -6.34, 4.69], [-4.29, 2.84, -6.95], [0.49, 1.82, -0.13], [1.48, -0.33, 1.1], [-2.73, 2.4, 2.2], [-0.71, 0.33, -0.57], [-0.65, 0.65, 2.69], [-2.26, -0.32, 0.96], [0.17, 1.77, 0.05], [0.58, -0.82, 0.1], [-1.28, -1.97, -0.94], [1.06, -2.28, 1.31], [-1.76, -1.01, 1.42], [1.21, 0.99, 1.52]]}

**O=C[C@@H](/C=C/OC(F)(F)F)c1ccncc1**

Energy above the relaxed shape: 11.53 eV

{"atoms": ["O", "C", "C", "C", "C", "O", "C", "F", "F", "F", "C", "C", "C", "N", "C", "C", "H", "H", "H", "H", "H", "H", "H", "H"],
 "positions": [[-2.28, 0.35, 2.71], [-1.88, 1.09, 1.92], [-0.16, 0.8, 1.19], [0.23, -0.53, 1.57], [0.81, -1.38, 0.75], [1.24, -2.41, 1.3], [1.54, -3.44, 0.1], [2.54, -2.94, -0.71], [2.17, -4.71, 0.82], [0.55, -3.79, -0.49], [-0.27, 1.16, -0.1], [0.61, 1.88, -0.89], [0.41, 2.09, -2.03], [-0.42, 1.92, -3.05], [-1.44, 0.85, -2.29], [-1.47, 0.42, -1.03], [-2.26, 2.0, 1.74], [0.21, 1.47, 1.62], [0.22, -0.98, 2.52], [0.99, -1.11, -0.29], [1.31, 2.55, -0.11], [1.2, 2.98, -2.65], [-2.19, 0.49, -3.0], [-2.08, -0.09, -0.48]],
 "forces": [[-1.2, -1.77, 1.45], [4.93, -2.15, -0.83], [-8.49, -7.88, -0.38], [0.17, -0.34, -0.58], [-2.28, 6.15, -2.52], [3.89, -9.6, -1.94], [7.0, 0.03, 6.34], [-2.2, -0.97, 1.61], [-2.04, 4.21, -2.23], [-3.47, -1.04, -2.23], [-3.34, -2.6, -8.78], [2.71, -1.37, 20.45], [1.61, 8.95, -20.74], [-3.29, -5.03, 4.74], [-0.04, 1.39, -4.05], [7.5, 5.71, 0.8], [-1.53, 3.39, -1.16], [6.18, 9.5, 7.07], [-0.64, 0.63, 1.44], [0.15, -0.39, -0.11], [-1.04, -1.78, -2.77], [-1.34, -2.28, 2.25], [0.16, 0.23, 0.12], [-3.41, -2.98, 2.04]]}